Geometry (calculated, isolated molecules, Å, at the energy minimum):

28
C8H16N2O2
C -0.6338 2.3563 1.3548
H -0.0661 3.2573 1.5726
H -0.5388 -2.7948 -2.4786
H 0.6454 0.3149 3.5377
H 0.8129 -1.9704 -3.2804
H -0.2557 1.9197 0.4253
O -0.5548 1.4310 2.4297
C -1.1451 -0.8209 -3.2033
H -1.5313 0.6804 -1.5437
H 2.5923 1.5878 2.2251
C -0.0884 -1.8238 -2.6905
C 1.1081 -0.0714 1.4859
C 0.7495 0.9041 2.6233
C 0.1842 -1.6996 -0.0827
N 0.0643 -0.8019 1.0500
H -0.8438 -0.5098 1.3699
H -0.5769 -2.4751 0.0177
N 1.7619 1.9080 2.7072
H -2.1643 -0.9561 -1.2710
H -1.6868 2.5941 1.2358
C -1.3664 -0.3768 -1.7405
C 0.0168 -0.9794 -1.4017
H -0.6829 -0.0275 -3.7878
H -1.9982 -1.2148 -3.7500
O 2.2495 -0.1841 1.0661
H 1.9870 2.1472 3.6590
H 0.7969 -0.2231 -1.5028
H 1.1644 -2.1711 -0.0269

Structure: CO[C@H](N)C(=O)NCC1CCC1

25
C6H14N2O3
H 0.8602 2.0973 -1.3089
O -1.5871 -1.6071 -0.2717
H 1.0774 0.9738 1.6887
H 0.5552 3.7362 0.5068
H -1.9198 -3.6090 0.1495
H -0.1237 -2.1812 -1.6011
H -0.6330 2.6939 1.2888
H 2.5082 1.2341 0.0481
H -3.3466 -2.5922 -0.1736
N -0.4646 0.6887 -0.6031
C -0.0318 2.0729 -0.6857
C -0.2308 -1.7401 -0.6027
C 0.3870 -0.3409 -0.6781
H -1.4305 0.4547 -0.4477
C 0.2693 2.6958 0.6715
O 1.6027 -0.2325 -0.8168
H -2.2958 -3.1037 -1.5144
H 1.3868 -2.7790 -0.0007
C -2.3228 -2.8056 -0.4632
O 2.5937 1.9580 0.6840
H -0.8123 2.6366 -1.1938
N 0.4451 -2.6111 0.3293
H 0.5283 -2.1487 1.2271
C 1.3904 1.9883 1.4196
H 1.5946 2.5206 2.3479

Structure: CO[C@H](N)C(=O)NCCCO

18
C4H9ClN2O2
C 2.1844 0.6455 -1.8239
H -0.3062 -2.4407 2.2604
Cl 1.8248 -0.2633 -3.3428
H -0.6840 0.9837 1.4085
H -0.6210 -0.8209 2.9238
N 1.3418 0.2661 -0.7526
O -0.2087 -0.9527 0.8996
C -0.7333 0.3009 0.5516
N -2.1169 0.1976 0.1588
H 2.0231 1.6922 -2.0498
H 3.2220 0.4376 -1.5949
C 0.1570 0.9021 -0.5412
C -0.7937 -1.4889 2.0762
O -0.1900 1.9032 -1.1349
H -2.5104 1.1259 0.0791
H -2.1825 -0.2269 -0.7585
H 1.4571 -0.6278 -0.3045
H -1.8637 -1.6338 1.9448

Structure: CO[C@H](N)C(=O)NCCl

25
C6H13N3O3
N 0.8444 -1.5895 -1.1735
H -0.2738 -2.8724 -0.0209
H -1.0789 -2.2679 -1.4893
N -1.1036 -0.9866 0.1176
H -0.1521 2.8262 1.1186
C -0.4364 -2.0070 -0.6555
O -1.7367 1.4912 0.9897
H -1.1215 2.8320 -0.3803
H 0.2537 0.4589 3.2231
C 2.2511 -0.1436 -2.5398
H 2.2770 0.9318 -2.3780
H -0.9639 1.4267 3.7841
H 1.6450 -1.7030 -0.5771
N -0.4576 1.1304 2.9654
H 2.4067 -0.3239 -3.6006
O 0.3300 -1.2124 1.8550
C -0.5962 -0.6258 1.3143
C 0.8843 -0.6529 -2.1635
C -0.6696 2.2113 0.3866
O -0.1317 -0.2666 -2.7159
C -1.3154 0.5631 1.9728
H -2.2574 0.1829 2.3764
H -1.6985 -0.3229 -0.3514
H 3.0505 -0.6152 -1.9736
H 0.0507 1.5352 -0.0843

Structure: CO[C@H](N)C(=O)NCNC(C)=O

25
C7H13N3O2
O 1.6130 0.8053 0.4875
N -0.3698 1.8247 0.1096
H -1.7678 -0.6847 -0.4489
H 1.0642 3.3152 0.1672
H 1.2824 -3.9764 1.6330
H 1.2106 3.6496 -2.2869
H 0.4617 -1.8439 -0.3310
H 0.4101 -4.2238 0.1044
H 1.5588 1.9836 -1.8157
C 0.2938 -3.9847 1.1656
H -0.5113 3.7923 -0.4851
H -0.4552 -0.2939 2.1194
N -1.1485 1.8761 -3.4195
C 0.7778 2.7402 -1.8718
H -1.3667 1.6760 0.0970
H -0.3209 -4.7444 1.6387
C -0.3962 -0.4118 1.0344
N -1.7630 -0.3961 0.5237
C 0.3905 0.7856 0.5144
O -0.3584 -2.7472 1.3383
C 0.2341 3.0011 -0.4625
C 0.3696 -1.6913 0.7532
H 1.3768 -1.6268 1.1712
C -0.2814 2.2635 -2.7598
H -2.3046 -1.0883 1.0237

Structure: COC[C@H](N)C(=O)NCCC#N